Vibrations (computed, isolated molecules, harmonic)

**C[S@@](=O)CCN=O, C3H7NO2S**

Frequencies (harmonic, cm-1): 58, 90, 137, 186, 216, 233, 300, 375, 385, 649, 702, 729, 798, 861, 932, 951, 982, 1099, 1107, 1127, 1228, 1294, 1333, 1350, 1450, 1458, 1461, 1475, 1598, 3044, 3051, 3059, 3099, 3126, 3150, 3161
Zero-point energy: 276.7 kJ/mol
Entropy at 298.15 K (vibrations below 60 cm^-1 counted as 60): 382.2 J/(mol K)
Rotational constants (GHz): 5.156, 1.109, 0.978

**CCN(C)/C=C\CF, C6H12FN**

Frequencies (harmonic, cm-1): 48, 72, 98, 134, 219, 262, 270, 326, 362, 442, 451, 578, 667, 739, 798, 828, 932, 968, 972, 999, 1076, 1092, 1118, 1148, 1155, 1258, 1281, 1297, 1322, 1391, 1393, 1414, 1438, 1463, 1481, 1495, 1499, 1509, 1516, 1530, 1541, 1689, 3000, 3039, 3042, 3083, 3087, 3088, 3119, 3123, 3136, 3140, 3152, 3192
Zero-point energy: 463.4 kJ/mol
Entropy at 298.15 K (vibrations below 60 cm^-1 counted as 60): 400.0 J/(mol K)
Rotational constants (GHz): 4.250, 1.031, 0.941

**COc1ccc(O[C@@H](c2ccccn2)C(C)C)c(C)c1, C17H21NO2**

Frequencies (harmonic, cm-1): 24, 36, 46, 56, 76, 84, 99, 131, 144, 187, 206, 216, 220, 237, 244, 250, 272, 294, 331, 358, 388, 402, 411, 419, 452, 483, 512, 547, 573, 592, 616, 624, 676, 724, 731, 761, 784, 809, 813, 841, 884, 892, 910, 929, 935, 948, 972, 983, 986, 1010, 1014, 1014, 1064, 1066, 1071, 1094, 1113, 1149, 1158, 1164, 1182, 1183, 1195, 1208, 1220, 1249, 1253, 1280, 1286, 1296, 1314, 1322, 1348, 1360, 1368, 1396, 1405, 1418, 1425, 1459, 1470, 1482, 1485, 1493, 1497, 1502, 1505, 1509, 1511, 1518, 1520, 1542, 1621, 1640, 1641, 1671, 3016, 3021, 3032, 3036, 3039, 3041, 3082, 3103, 3104, 3111, 3123, 3131, 3134, 3153, 3174, 3189, 3190, 3205, 3208, 3213, 3223
Zero-point energy: 911.1 kJ/mol
Entropy at 298.15 K (vibrations below 60 cm^-1 counted as 60): 599.7 J/(mol K)
Rotational constants (GHz): 0.485, 0.222, 0.180

**CS(=O)(=O)[C@@]1(CN)NCCS1, C5H12N2O2S2**

Frequencies (harmonic, cm-1): 71, 105, 131, 159, 170, 229, 237, 254, 272, 284, 316, 325, 344, 404, 480, 510, 536, 581, 610, 715, 750, 802, 833, 895, 899, 952, 958, 972, 983, 1000, 1068, 1079, 1107, 1164, 1188, 1208, 1217, 1251, 1307, 1336, 1349, 1368, 1375, 1420, 1457, 1471, 1484, 1510, 1512, 1525, 1648, 3044, 3064, 3065, 3067, 3108, 3114, 3133, 3169, 3187, 3488, 3509, 3601
Zero-point energy: 492.7 kJ/mol
Entropy at 298.15 K (vibrations below 60 cm^-1 counted as 60): 444.2 J/(mol K)
Rotational constants (GHz): 1.217, 0.795, 0.686

**CCCc1cccc(Br)c1, C9H11Br**

Frequencies (harmonic, cm-1): 25, 83, 92, 170, 195, 245, 277, 298, 328, 381, 442, 537, 610, 680, 709, 748, 794, 857, 880, 901, 914, 924, 992, 1015, 1064, 1082, 1095, 1123, 1128, 1184, 1234, 1251, 1307, 1316, 1331, 1335, 1388, 1418, 1459, 1492, 1502, 1507, 1512, 1517, 1617, 1644, 3029, 3034, 3039, 3064, 3086, 3110, 3118, 3175, 3189, 3195, 3215
Zero-point energy: 459.7 kJ/mol
Entropy at 298.15 K (vibrations below 60 cm^-1 counted as 60): 423.8 J/(mol K)
Rotational constants (GHz): 1.807, 0.412, 0.346

**CC(=O)O[C@@H]1C[C@H](C(C)C)CO1, C9H16O3**

Frequencies (harmonic, cm-1): 20, 48, 62, 88, 107, 178, 181, 209, 232, 251, 289, 340, 357, 409, 436, 473, 533, 600, 608, 665, 767, 827, 860, 909, 932, 936, 966, 974, 985, 1000, 1029, 1036, 1071, 1077, 1096, 1153, 1168, 1179, 1204, 1237, 1261, 1272, 1305, 1310, 1333, 1356, 1369, 1379, 1399, 1408, 1412, 1421, 1424, 1480, 1488, 1493, 1495, 1501, 1513, 1518, 1522, 1811, 3004, 3005, 3027, 3029, 3035, 3065, 3073, 3099, 3103, 3111, 3115, 3128, 3133, 3140, 3155, 3181
Zero-point energy: 642.2 kJ/mol
Entropy at 298.15 K (vibrations below 60 cm^-1 counted as 60): 475.1 J/(mol K)
Rotational constants (GHz): 2.113, 0.436, 0.424